Conformers, calculated (gas phase, atoms numbered as in the SMILES, hydrogens last, machine-learned potential, ±0.004 eV)

**CC(=O)O[C@@H]1C=C[C@H](B(O)O)C=C1**

| conformer | shape | energy above the lowest (eV) |
| --- | --- | --- |
| 1 | C1-C2-O4-C5 -177°; C2-O4-C5-C6 65°; C7-C8-B9-O10 117°; C8-B9-O10-H21 -180°; C8-B9-O11-H22 0°; hydrogen bond O11-H···O3 1.80 Å | 0.000 |
| 2 | C1-C2-O4-C5 -178°; C2-O4-C5-C6 -161°; C7-C8-B9-O10 -56°; C8-B9-O10-H21 0°; C8-B9-O11-H22 179° | 0.017 |
| 3 | C1-C2-O4-C5 176°; C2-O4-C5-C6 -78°; C7-C8-B9-O10 -66°; C8-B9-O10-H21 0°; C8-B9-O11-H22 -179° | 0.018 |
| 4 | C1-C2-O4-C5 -176°; C2-O4-C5-C6 -163°; C7-C8-B9-O10 -55°; C8-B9-O10-H21 0°; C8-B9-O11-H22 -1° | 0.140 |
| 5 | C1-C2-O4-C5 -178°; C2-O4-C5-C6 -80°; C7-C8-B9-O10 -154°; C8-B9-O10-H21 -178°; C8-B9-O11-H22 178° | 0.298 |

**CC(=O)O[C@@H]1C=C[C@@H](B(O)O)C=C1**

| conformer | shape | energy above the lowest (eV) |
| --- | --- | --- |
| 1 | C1-C2-O4-C5 180°; C2-O4-C5-C6 -80°; C7-C8-B9-O10 25°; C8-B9-O10-H21 -2°; C8-B9-O11-H22 -176° | 0.000 |
| 2 | C1-C2-O4-C5 180°; C2-O4-C5-C6 -158°; C7-C8-B9-O10 95°; C8-B9-O10-H21 3°; C8-B9-O11-H22 -3° | 0.119 |
| 3 | C1-C2-O4-C5 -179°; C2-O4-C5-C6 -80°; C7-C8-B9-O10 -155°; C8-B9-O10-H21 3°; C8-B9-O11-H22 -2° | 0.130 |

**CC(=O)O[C@@H]1C=C[C@H](C(N)=O)C=C1**

| conformer | shape | energy above the lowest (eV) |
| --- | --- | --- |
| 1 | C1-C2-O4-C5 179°; C2-O4-C5-C6 65°; C7-C8-C9-N10 -62°; C8-C9-N10-H21 -1°; hydrogen bond N10-H···O3 1.96 Å | 0.000 |
| 2 | C1-C2-O4-C5 179°; C2-O4-C5-C6 -80°; C7-C8-C9-N10 -91°; C8-C9-N10-H21 7° | 0.067 |
| 3 | C1-C2-O4-C5 178°; C2-O4-C5-C6 -78°; C7-C8-C9-N10 159°; C8-C9-N10-H21 2° | 0.192 |

**CC(=O)O[C@@H]1C=C[C@@H](C(N)=O)C=C1**

| conformer | shape | energy above the lowest (eV) |
| --- | --- | --- |
| 1 | C1-C2-O4-C5 -180°; C2-O4-C5-C6 -80°; C7-C8-C9-N10 25°; C8-C9-N10-H21 6° | 0.000 |
| 2 | C1-C2-O4-C5 180°; C2-O4-C5-C6 -157°; C7-C8-C9-N10 27°; C8-C9-N10-H21 172° | 0.010 |
| 3 | C1-C2-O4-C5 -180°; C2-O4-C5-C6 -158°; C7-C8-C9-N10 -156°; C8-C9-N10-H21 -178° | 0.106 |
| 4 | C1-C2-O4-C5 179°; C2-O4-C5-C6 64°; C7-C8-C9-N10 25°; C8-C9-N10-H21 6° | 0.134 |
| 5 | C1-C2-O4-C5 179°; C2-O4-C5-C6 64°; C7-C8-C9-N10 -68°; C8-C9-N10-H21 -176° | 0.185 |

**CC(=O)O[C@@H]1C=C[C@H](C)C=C1**

| conformer | shape | energy above the lowest (eV) |
| --- | --- | --- |
| 1 | C1-C2-O4-C5 179°; C2-O4-C5-C6 -79° | 0.000 |
| 2 | C1-C2-O4-C5 180°; C2-O4-C5-C6 64° | 0.105 |
| 3 | C1-C2-O4-C5 7°; C2-O4-C5-C6 -151° | 0.348 |

**CC(=O)O[C@@H]1C=C[C@@H](C)C=C1**

| conformer | shape | energy above the lowest (eV) |
| --- | --- | --- |
| 1 | C1-C2-O4-C5 179°; C2-O4-C5-C6 -80° | 0.000 |
| 2 | C1-C2-O4-C5 180°; C2-O4-C5-C6 64° | 0.122 |
| 3 | C1-C2-O4-C5 -6°; C2-O4-C5-C6 -88° | 0.349 |